**Enthalpies of homolysis, calculated (gas phase, 298.15 K, machine-learned potential, ±2 kJ/mol)**

O=C1CC(=O)N(F)C(=O)N1:

{"bond": "F-N", "radicals_formed": "O=C1CC(=O)NC(=O)[N]1 + [F]", "enthalpy_of_homolysis_kj_per_mol": 305.8}
{"bond": "C-H", "radicals_formed": "O=C1[CH]C(=O)N(F)C(=O)N1 + [H]", "enthalpy_of_homolysis_kj_per_mol": 386.6}
{"bond": "N-H", "radicals_formed": "O=C1CC(=O)N(F)C(=O)[N]1 + [H]", "enthalpy_of_homolysis_kj_per_mol": 501.8}

CC=C=Cc1cccs1:

{"bond": "C-C", "radicals_formed": "[CH3] + [CH]=C=Cc1cccs1", "enthalpy_of_homolysis_kj_per_mol": 302.2}
{"bond": "C-C", "radicals_formed": "[CH]=C=CC + [c]1cccs1", "enthalpy_of_homolysis_kj_per_mol": 419.5}
{"bond": "C-H", "radicals_formed": "[CH2]C=C=Cc1cccs1 + [H]", "enthalpy_of_homolysis_kj_per_mol": 373.5}
{"bond": "C-H", "radicals_formed": "C[C]=C=Cc1cccs1 + [H]", "enthalpy_of_homolysis_kj_per_mol": 332.2}
{"bond": "C-H", "radicals_formed": "CC=C=[C]c1cccs1 + [H]", "enthalpy_of_homolysis_kj_per_mol": 356.4}
{"bond": "C-H", "radicals_formed": "CC=C=Cc1[c]ccs1 + [H]", "enthalpy_of_homolysis_kj_per_mol": 483.9}
{"bond": "C-H", "radicals_formed": "CC=C=Cc1c[c]cs1 + [H]", "enthalpy_of_homolysis_kj_per_mol": 482.3}
{"bond": "C-H", "radicals_formed": "CC=C=Cc1cc[c]s1 + [H]", "enthalpy_of_homolysis_kj_per_mol": 491.9}

c1nsc2c1CCN2:

{"bond": "C-H", "radicals_formed": "[c]1nsc2c1CCN2 + [H]", "enthalpy_of_homolysis_kj_per_mol": 459.4}
{"bond": "C-H", "radicals_formed": "[CH]1CNc2sncc21 + [H]", "enthalpy_of_homolysis_kj_per_mol": 365.4}
{"bond": "C-H", "radicals_formed": "[CH]1Cc2cnsc2N1 + [H]", "enthalpy_of_homolysis_kj_per_mol": 382.4}
{"bond": "N-H", "radicals_formed": "c1nsc2c1CC[N]2 + [H]", "enthalpy_of_homolysis_kj_per_mol": 337.4}

COC(=O)C1COC(O)C1:

{"bond": "C-O", "radicals_formed": "[CH3] + [O]C(=O)C1COC(O)C1", "enthalpy_of_homolysis_kj_per_mol": 369.4}
{"bond": "C-O", "radicals_formed": "C[O] + O=[C]C1COC(O)C1", "enthalpy_of_homolysis_kj_per_mol": 423.1}
{"bond": "C-C", "radicals_formed": "CO[C]=O + OC1C[CH]CO1", "enthalpy_of_homolysis_kj_per_mol": 384.4}
{"bond": "C-O", "radicals_formed": "COC(=O)C1C[CH]OC1 + [OH]", "enthalpy_of_homolysis_kj_per_mol": 417.7}
{"bond": "C-H", "radicals_formed": "[CH2]OC(=O)C1COC(O)C1 + [H]", "enthalpy_of_homolysis_kj_per_mol": 417.9}
{"bond": "C-H", "radicals_formed": "COC(=O)[C]1COC(O)C1 + [H]", "enthalpy_of_homolysis_kj_per_mol": 382.5}
{"bond": "C-H", "radicals_formed": "COC(=O)C1[CH]OC(O)C1 + [H]", "enthalpy_of_homolysis_kj_per_mol": 389.6}
{"bond": "C-H", "radicals_formed": "COC(=O)C1CO[C](O)C1 + [H]", "enthalpy_of_homolysis_kj_per_mol": 407.1}
{"bond": "O-H", "radicals_formed": "COC(=O)C1COC([O])C1 + [H]", "enthalpy_of_homolysis_kj_per_mol": 445.9}
{"bond": "C-H", "radicals_formed": "COC(=O)C1[CH]C(O)OC1 + [H]", "enthalpy_of_homolysis_kj_per_mol": 422.7}

C=C(CC)C1CO1:

{"bond": "C-C", "radicals_formed": "C=[C]C1CO1 + [CH2]C", "enthalpy_of_homolysis_kj_per_mol": 414.5}
{"bond": "C-C", "radicals_formed": "[CH2]C(=C)C1CO1 + [CH3]", "enthalpy_of_homolysis_kj_per_mol": 317.2}
{"bond": "C-C", "radicals_formed": "C=[C]CC + [CH]1CO1", "enthalpy_of_homolysis_kj_per_mol": 438.9}
{"bond": "C-H", "radicals_formed": "[CH]=C(CC)C1CO1 + [H]", "enthalpy_of_homolysis_kj_per_mol": 470.6}
{"bond": "C-H", "radicals_formed": "C=C([CH]C)C1CO1 + [H]", "enthalpy_of_homolysis_kj_per_mol": 358.3}
{"bond": "C-H", "radicals_formed": "[CH2]CC(=C)C1CO1 + [H]", "enthalpy_of_homolysis_kj_per_mol": 424.7}
{"bond": "C-H", "radicals_formed": "C=C(CC)[C]1CO1 + [H]", "enthalpy_of_homolysis_kj_per_mol": 395.1}
{"bond": "C-H", "radicals_formed": "C=C(CC)C1[CH]O1 + [H]", "enthalpy_of_homolysis_kj_per_mol": 434.3}

CC(F)CC(=O)O:

{"bond": "C-C", "radicals_formed": "[CH3] + O=C(O)C[CH]F", "enthalpy_of_homolysis_kj_per_mol": 390.6}
{"bond": "C-F", "radicals_formed": "C[CH]CC(=O)O + [F]", "enthalpy_of_homolysis_kj_per_mol": 478.9}
{"bond": "C-C", "radicals_formed": "C[CH]F + [CH2]C(=O)O", "enthalpy_of_homolysis_kj_per_mol": 364.5}
{"bond": "C-C", "radicals_formed": "[CH2]C(C)F + O=[C]O", "enthalpy_of_homolysis_kj_per_mol": 391.2}
{"bond": "C-O", "radicals_formed": "CC(F)C[C]=O + [OH]", "enthalpy_of_homolysis_kj_per_mol": 459.5}
{"bond": "C-H", "radicals_formed": "[CH2]C(F)CC(=O)O + [H]", "enthalpy_of_homolysis_kj_per_mol": 432.3}
{"bond": "C-H", "radicals_formed": "C[C](F)CC(=O)O + [H]", "enthalpy_of_homolysis_kj_per_mol": 415.8}
{"bond": "C-H", "radicals_formed": "CC(F)[CH]C(=O)O + [H]", "enthalpy_of_homolysis_kj_per_mol": 401.5}
{"bond": "O-H", "radicals_formed": "CC(F)CC([O])=O + [H]", "enthalpy_of_homolysis_kj_per_mol": 462.5}